## Bond strengths, calculated (gas phase, 298.15 K, some bonds left out, ±0.02 eV)

### ClCC1C2CCCC12

{"bond": "C-H", "radicals_formed": "ClCC1[C]2CCCC21 + [H]", "bond_dissociation_enthalpy_ev": 4.741}
{"bond": "C-H", "radicals_formed": "ClC[C]1C2CCCC12 + [H]", "bond_dissociation_enthalpy_ev": 4.529}
{"bond": "C-H", "radicals_formed": "ClCC1C2C[CH]CC12 + [H]", "bond_dissociation_enthalpy_ev": 4.226}
{"bond": "C-H", "radicals_formed": "ClCC1C2[CH]CCC21 + [H]", "bond_dissociation_enthalpy_ev": 4.190}
{"bond": "C-C", "radicals_formed": "[CH2]Cl + [CH]1C2CCCC12", "bond_dissociation_enthalpy_ev": 4.188}
{"bond": "C-Cl", "radicals_formed": "[Cl] + [CH2]C1C2CCCC12", "bond_dissociation_enthalpy_ev": 3.563}

### CC(=[N+]=[N-])C(F)(F)F

{"bond": "C-F", "radicals_formed": "CC(=[N+]=[N-])[C](F)F + [F]", "bond_dissociation_enthalpy_ev": 5.146}
{"bond": "C-C", "radicals_formed": "[CH3] + [N-]=[N+]=[C]C(F)(F)F", "bond_dissociation_enthalpy_ev": 4.016}
{"bond": "C-H", "radicals_formed": "[CH2]C(=[N+]=[N-])C(F)(F)F + [H]", "bond_dissociation_enthalpy_ev": 3.785}

### c1cnc2ocnc2c1

{"bond": "C-H", "radicals_formed": "[c]1nc2cccnc2o1 + [H]", "bond_dissociation_enthalpy_ev": 5.112}
{"bond": "C-H", "radicals_formed": "[c]1cnc2ocnc2c1 + [H]", "bond_dissociation_enthalpy_ev": 4.956}
{"bond": "C-H", "radicals_formed": "[c]1ccnc2ocnc12 + [H]", "bond_dissociation_enthalpy_ev": 4.954}
{"bond": "C-H", "radicals_formed": "[c]1ccc2ncoc2n1 + [H]", "bond_dissociation_enthalpy_ev": 4.747}